Enthalpies of isomers of C14H14N2O4S, computed (gas phase, 298.15 K, ±4 kJ/mol)

isomer	relative enthalpy (kJ/mol)
C#Cc1ccc([C@@H](C=O)S(=O)(=O)N(C#N)C2CCCC2)o1	356.3
NN[C@@H]1Cc2c1ccc(O)c2OC(=O)c1csc(CO)c1	207.1
COc1cc(/C=N/O)ccc1NS(=O)(=O)c1ccccc1	193.1
CC(=O)Nc1ccc(S(C)(=O)=O)c(Oc2ccccn2)c1	0.0